Reaction enthalpies from bond strengths (calculated, isolated molecules, 298.15 K, bond dissociation enthalpies in kJ/mol, ±2 kJ/mol):

OCc1ccccc1Cc1ccccc1 + CCl → Cc1cccc(CO)c1Cc1ccccc1 + Cl: ΔH -37 kJ/mol
  broken: C-H in OCc1ccccc1Cc1ccccc1 470, C-Cl in CCl 350
  formed: C-C in Cc1cccc(CO)c1Cc1ccccc1 426, H-Cl in Cl 431

OCc1ccccc1S + CCl → CO + Sc1ccccc1CCl: ΔH 9 kJ/mol
  broken: O-C in OCc1ccccc1S 345, C-Cl in CCl 350
  formed: O-C in CO 384, C-Cl in Sc1ccccc1CCl 302

Oc1ccccc1-c1ccccc1 + ClCl → Cl + Oc1ccccc1-c1ccc(Cl)cc1: ΔH -122 kJ/mol
  broken: H-C in Oc1ccccc1-c1ccccc1 473, Cl-Cl in ClCl 242
  formed: H-Cl in Cl 431, C-Cl in Oc1ccccc1-c1ccc(Cl)cc1 406

Oc1ccccc1C(F)(F)F + C → Cc1cccc(O)c1C(F)(F)F + [H][H]: ΔH 49 kJ/mol
  broken: C-H in Oc1ccccc1C(F)(F)F 473, C-H in C 438
  formed: C-C in Cc1cccc(O)c1C(F)(F)F 427, H-H in [H][H] 435